Calculated heats of reaction (isolated molecules, 298.15 K, ±1.8 to 4 kJ/mol)

| reaction | type | heat of reaction (kJ/mol) | ΔG (kJ/mol) |
| --- | --- | --- | --- |
| CC(C)(C)COCOCC1OC1Cl + Cl -> CC(C)(C)COCOCC1CO1 + ClCl | reverse of the chlorination of a saturated carbon | 124 | 120 |
| CC1CO1 + COCOCC(C)(C)C -> CC(C)(C)COCOCC1CO1 + C | reverse of the exchange of groups with methane | -18 | -6 |
| CC(C)(C)COCOCC(O)CO -> CC(C)(C)COCOCC1CO1 + O | reverse of the opening of the epoxide with water | 101 | 55 |
| CC(C)(C)COCOCC1(Cl)CO1 + Cl -> CC(C)(C)COCOCC1CO1 + ClCl | reverse of the chlorination of a saturated carbon | 130 | 126 |
| CC(C)(C)C + COCOCC1CO1 -> CC(C)(C)COCOCC1CO1 + C | reverse of the exchange of groups with methane | -25 | -20 |
| C=CC(C)C + CC[N+](=O)[O-] -> CC(C)C=CC[N+](=O)[O-] + C | reverse of the exchange of groups with methane | -17 | -8 |
| CC(C)C=CCN + 2 O -> CC(C)C=CC[N+](=O)[O-] + 3 [H][H] | reverse of the reduction of the nitro group with hydrogen | 431 | 417 |
| CC(C)C(Cl)CC[N+](=O)[O-] -> CC(C)C=CC[N+](=O)[O-] + Cl | reverse of the addition of hydrogen chloride to the C=C bond | 69 | 21 |
| CC(C)C=CC(Cl)[N+](=O)[O-] + Cl -> CC(C)C=CC[N+](=O)[O-] + ClCl | reverse of the chlorination of a saturated carbon | 104 | 100 |
| CC(C)C(Br)C(Br)C[N+](=O)[O-] -> CC(C)C=CC[N+](=O)[O-] + BrBr | reverse of the addition of bromine to the C=C bond | 114 | 62 |
| CC(C)(Cl)C=CC[N+](=O)[O-] + Cl -> CC(C)C=CC[N+](=O)[O-] + ClCl | reverse of the chlorination of a saturated carbon | 132 | 127 |
| CC(C)C(O)CC[N+](=O)[O-] -> CC(C)C=CC[N+](=O)[O-] + O | reverse of the addition of water to the C=C bond | 48 | -1 |
| CC(C)CC(Br)C[N+](=O)[O-] -> CC(C)C=CC[N+](=O)[O-] + Br | reverse of the addition of hydrogen bromide to the C=C bond | 67 | 20 |
| CN(C)C1CCC(Cl)C(N)N1 + Cl -> CN(C)C1CCCC(N)N1 + ClCl | reverse of the chlorination of a saturated carbon | 135 | 133 |
| CN(C)C1NC(N)CCC1Cl + Cl -> CN(C)C1CCCC(N)N1 + ClCl | reverse of the chlorination of a saturated carbon | 129 | 126 |
| NC(=O)C(Cl)N=CCCc1ccccc1 + Cl -> NC(=O)CN=CCCc1ccccc1 + ClCl | reverse of the chlorination of a saturated carbon | 113 | 109 |
| N + O=C(O)CN=CCCc1ccccc1 -> NC(=O)CN=CCCc1ccccc1 + O | reverse of the hydrolysis of the C(=O)-N bond | -17 | -18 |
| NC(=O)CN=CCCc1ccccc1[N+](=O)[O-] + O -> NC(=O)CN=CCCc1ccccc1 + O[N+](=O)[O-] | reverse of the nitration of the aromatic ring with nitric acid | 119 | 110 |
| NC(=O)CN=CCCc1cccc(Cl)c1 + Cl -> NC(=O)CN=CCCc1ccccc1 + ClCl | reverse of the chlorination of the aromatic ring | 122 | 119 |
| C=NCC(N)=O + CCCc1ccccc1 -> NC(=O)CN=CCCc1ccccc1 + C | reverse of the exchange of groups with methane | -42 | -27 |
| NC(=O)CN=CC(Cl)Cc1ccccc1 + Cl -> NC(=O)CN=CCCc1ccccc1 + ClCl | reverse of the chlorination of a saturated carbon | 117 | 117 |
| NC(=O)CN=CCCc1ccc([N+](=O)[O-])cc1 + O -> NC(=O)CN=CCCc1ccccc1 + O[N+](=O)[O-] | reverse of the nitration of the aromatic ring with nitric acid | 127 | 121 |
| NC(=O)CN=CCCc1ccc(Cl)cc1 + Cl -> NC(=O)CN=CCCc1ccccc1 + ClCl | reverse of the chlorination of the aromatic ring | 122 | 120 |
| CC(C)(C)CC(C=CCO)=NO + O -> CC(C)(C)CC(=O)C=CCO + NO | reverse of the oxime formation | 48 | 38 |
| CC(C)(C)CC(=O)C(Cl)CCO -> CC(C)(C)CC(=O)C=CCO + Cl | reverse of the addition of hydrogen chloride to the C=C bond | 54 | 8 |
| CC(C)(C)CC(=O)C(Br)CCO -> CC(C)(C)CC(=O)C=CCO + Br | reverse of the addition of hydrogen bromide to the C=C bond | 66 | 18 |
| CC(C)(C)CC(=O)CCCO -> CC(C)(C)CC(=O)C=CCO + [H][H] | reverse of the hydrogenation of the C=C bond | 123 | 84 |
| CC(C)(C)CC(O)C=CCO -> CC(C)(C)CC(=O)C=CCO + [H][H] | reverse of the hydrogenation of the C=O bond | 48 | 11 |
| CC(C)(C)CC(=O)C(Br)C(Br)CO -> CC(C)(C)CC(=O)C=CCO + BrBr | reverse of the addition of bromine to the C=C bond | 107 | 54 |
| CC(C)(C)CC(=O)CC(O)CO -> CC(C)(C)CC(=O)C=CCO + O | reverse of the addition of water to the C=C bond | 57 | 6 |
| CC(C)(C)CC(=O)C=CC=O + [H][H] -> CC(C)(C)CC(=O)C=CCO | reverse of the loss of hydrogen from the alcohol | -69 | -33 |
| Oc1nc(Cl)cs1 + Cl -> Oc1nccs1 + ClCl | reverse of the chlorination of the aromatic ring | 115 | 113 |
| O=[N+]([O-])c1csc(O)n1 + O -> Oc1nccs1 + O[N+](=O)[O-] | reverse of the nitration of the aromatic ring with nitric acid | 110 | 105 |
| O=[N+]([O-])c1cnc(O)s1 + O -> Oc1nccs1 + O[N+](=O)[O-] | reverse of the nitration of the aromatic ring with nitric acid | 105 | 99 |
| Oc1ncc(Cl)s1 + Cl -> Oc1nccs1 + ClCl | reverse of the chlorination of the aromatic ring | 101 | 100 |
| NC(=O)CC(Cl)c1ccccc1 + Cl -> NC(=O)CCc1ccccc1 + ClCl | reverse of the chlorination of a saturated carbon | 122 | 120 |
| NC(=O)CCc1ccc(Cl)cc1 + Cl -> NC(=O)CCc1ccccc1 + ClCl | reverse of the chlorination of the aromatic ring | 124 | 122 |
| CCCc1ccccc1 + NC=O -> NC(=O)CCc1ccccc1 + C | reverse of the exchange of groups with methane | -39 | -27 |
| NC(=O)CCc1cccc([N+](=O)[O-])c1 + O -> NC(=O)CCc1ccccc1 + O[N+](=O)[O-] | reverse of the nitration of the aromatic ring with nitric acid | 131 | 125 |
| N + O=C(O)CCc1ccccc1 -> NC(=O)CCc1ccccc1 + O | reverse of the hydrolysis of the C(=O)-N bond | -4 | -5 |
| CCC(N)=O + Cc1ccccc1 -> NC(=O)CCc1ccccc1 + C | reverse of the exchange of groups with methane | -15 | 1 |
| NC(=O)CCc1ccccc1Cl + Cl -> NC(=O)CCc1ccccc1 + ClCl | reverse of the chlorination of the aromatic ring | 128 | 125 |
| NC(=O)CCc1ccccc1[N+](=O)[O-] + O -> NC(=O)CCc1ccccc1 + O[N+](=O)[O-] | reverse of the nitration of the aromatic ring with nitric acid | 120 | 114 |
| C=CCOC=O + [H][H] -> C=CCOCO | reverse of the loss of hydrogen from the alcohol | -15 | 21 |
| OCOCCCCl -> C=CCOCO + Cl | reverse of the addition of hydrogen chloride to the C=C bond | 69 | 23 |
| C=C + CCOCO -> C=CCOCO + C | reverse of the exchange of groups with methane | -16 | -12 |
| OCOCC1CC=CCC1 -> C=CCOCO + C=CC=C | reverse of the Diels-Alder reaction with 1,3-butadiene | 170 | 108 |
| CC(Br)COCO -> C=CCOCO + Br | reverse of the addition of hydrogen bromide to the C=C bond | 84 | 39 |
| C=CCOC(O)Cl + Cl -> C=CCOCO + ClCl | reverse of the chlorination of a saturated carbon | 142 | 139 |
| CCCOCO -> C=CCOCO + [H][H] | reverse of the hydrogenation of the C=C bond | 131 | 95 |
| CC(O)COCO -> C=CCOCO + O | reverse of the addition of water to the C=C bond | 58 | 8 |